Vibrations (computed, gas phase, harmonic)

C=Cc1ccnc(S)c1, C7H7NS:

Vibrational wavenumbers, cm⁻¹: 27, 165, 182, 199, 255, 292, 414, 430, 456, 510, 570, 696, 731, 754, 843, 861, 892, 916, 940, 987, 1002, 1016, 1048, 1119, 1161, 1254, 1261, 1317, 1335, 1403, 1463, 1508, 1591, 1637, 1685, 2720, 3158, 3166, 3181, 3185, 3214, 3251
Zero-point energy: 75.5 kcal/mol
Entropy at 298.15 K (vibrations below 60 cm^-1 counted as 60): 379.4 J/(mol K)
Rotational constants (GHz): 3.300, 0.836, 0.667

CC(=O)Nc1cc(-c2ccccc2)ccn1, C13H12N2O:

Vibrational wavenumbers, cm⁻¹: 21, 42, 54, 74, 86, 105, 174, 248, 259, 284, 340, 356, 409, 412, 476, 518, 554, 572, 622, 626, 652, 660, 698, 709, 753, 762, 776, 854, 861, 916, 925, 944, 982, 987, 992, 1008, 1010, 1018, 1024, 1050, 1059, 1079, 1103, 1134, 1174, 1203, 1236, 1247, 1279, 1311, 1313, 1342, 1358, 1406, 1452, 1476, 1484, 1490, 1500, 1535, 1566, 1602, 1633, 1650, 1658, 1759, 3058, 3137, 3160, 3177, 3180, 3185, 3193, 3200, 3208, 3210, 3252, 3626
Zero-point energy: 140.7 kcal/mol
Entropy at 298.15 K (vibrations below 60 cm^-1 counted as 60): 494.3 J/(mol K)
Rotational constants (GHz): 1.027, 0.293, 0.233

CC(=O)Nc1cc(C(=O)O)ccn1, C8H8N2O3:

Vibrational wavenumbers, cm⁻¹: 21, 40, 55, 81, 111, 162, 222, 246, 322, 363, 384, 434, 512, 532, 555, 578, 628, 644, 648, 698, 757, 769, 784, 877, 941, 942, 981, 995, 1011, 1031, 1059, 1115, 1120, 1196, 1244, 1282, 1295, 1312, 1399, 1406, 1454, 1475, 1491, 1500, 1564, 1620, 1654, 1765, 1804, 3057, 3135, 3164, 3188, 3229, 3269, 3626, 3778
Zero-point energy: 99.4 kcal/mol
Entropy at 298.15 K (vibrations below 60 cm^-1 counted as 60): 458.5 J/(mol K)
Rotational constants (GHz): 1.476, 0.489, 0.368